## Conformers, computed (isolated molecules, atoms numbered as in the SMILES, hydrogens last, machine-learned potential, ±0.004 eV)

### C[C@@H](F)CCC(F)(F)F

conformer: shape | relative energy (eV)
1: C1-C2-C4-C5 -179°; C2-C4-C5-C6 -178°; C4-C5-C6-F7 -60° | 0.000
2: C1-C2-C4-C5 -61°; C2-C4-C5-C6 -177°; C4-C5-C6-F7 -61° | 0.034
3: C1-C2-C4-C5 59°; C2-C4-C5-C6 64°; C4-C5-C6-F7 51° | 0.073
4: C1-C2-C4-C5 -62°; C2-C4-C5-C6 115°; C4-C5-C6-F7 -59° | 0.107
5: C1-C2-C4-C5 71°; C2-C4-C5-C6 -118°; C4-C5-C6-F7 60° | 0.139

### C#CC/C=C/c1ccc(Cl)cc1

1: C2-C3-C4-C5 0°; C4-C5-C6-C7 -169° | 0.000
2: C2-C3-C4-C5 123°; C4-C5-C6-C7 13° | 0.027
3: C2-C3-C4-C5 124°; C4-C5-C6-C7 -7° | 0.028

### C#CC/C=C\c1ccc(Cl)cc1

1: C2-C3-C4-C5 102°; C4-C5-C6-C7 -40° | 0.000
2: C2-C3-C4-C5 52°; C4-C5-C6-C7 -155° | 0.108

### COC(CN)(OC)c1ccccc1

1: C1-O2-C3-C4 -59°; O2-C3-C4-N5 -56°; C3-C4-N5-H19 -65°; O2-C3-O6-C7 59°; O2-C3-C8-C9 13° | 0.000
2: C1-O2-C3-C4 -56°; O2-C3-C4-N5 -178°; C3-C4-N5-H19 -57°; O2-C3-O6-C7 52°; O2-C3-C8-C9 32° | 0.050
3: C1-O2-C3-C4 -180°; O2-C3-C4-N5 177°; C3-C4-N5-H19 -178°; O2-C3-O6-C7 -57°; O2-C3-C8-C9 47° | 0.085
4: C1-O2-C3-C4 -178°; O2-C3-C4-N5 48°; C3-C4-N5-H19 -175°; O2-C3-O6-C7 -61°; O2-C3-C8-C9 38° | 0.120
5: C1-O2-C3-C4 -176°; O2-C3-C4-N5 -56°; C3-C4-N5-H19 67°; O2-C3-O6-C7 -56°; O2-C3-C8-C9 38° | 0.128

### C[C@@H](c1nscc1/N=C/c1c[nH]cn1)[C@H]1CCOC[C@@H]1[Si](C)(C)C

1: C1-C2-C3-N4 58°; C6-C7-N8-C9 -128°; N8-C9-C10-C11 2°; C1-C2-C15-C16 59°; C19-C20-Si21-C22 165°; C2 on C15 axial; Si21 on C20 axial | 0.000
2: C1-C2-C3-N4 44°; C6-C7-N8-C9 28°; N8-C9-C10-C11 -14°; C1-C2-C15-C16 55°; C19-C20-Si21-C22 -74° | 0.002
3: C1-C2-C3-N4 23°; C6-C7-N8-C9 40°; N8-C9-C10-C11 6°; C1-C2-C15-C16 -55°; C19-C20-Si21-C22 173° | 0.033
4: C1-C2-C3-N4 24°; C6-C7-N8-C9 -39°; N8-C9-C10-C11 -4°; C1-C2-C15-C16 -55°; C19-C20-Si21-C22 -66° | 0.040
5: C1-C2-C3-N4 46°; C6-C7-N8-C9 37°; N8-C9-C10-C11 1°; C1-C2-C15-C16 51°; C19-C20-Si21-C22 50° | 0.062

### C[C@@H](c1nscc1/N=C/c1c[nH]cn1)[C@H]1CCOC[C@H]1[Si](C)(C)C

1: C1-C2-C3-N4 99°; C6-C7-N8-C9 38°; N8-C9-C10-C11 2°; C1-C2-C15-C16 54°; C19-C20-Si21-C22 -35°; C2 on C15 equatorial; Si21 on C20 axial | 0.000
2: C1-C2-C3-N4 -102°; C6-C7-N8-C9 44°; N8-C9-C10-C11 2°; C1-C2-C15-C16 55°; C19-C20-Si21-C22 -28°; C2 on C15 equatorial; Si21 on C20 axial | 0.081
3: C1-C2-C3-N4 90°; C6-C7-N8-C9 40°; N8-C9-C10-C11 2°; C1-C2-C15-C16 41°; C19-C20-Si21-C22 -53°; C2 on C15 axial; Si21 on C20 equatorial | 0.152
4: C1-C2-C3-N4 53°; C6-C7-N8-C9 36°; N8-C9-C10-C11 -175°; C1-C2-C15-C16 40°; C19-C20-Si21-C22 -84°; C2 on C15 equatorial; Si21 on C20 axial | 0.197